Electron affinities of radicals, calculated (gas phase, 298.15 K, ±0.6 kcal/mol):

radical,anion,electron affinity (kcal/mol)
COC(=O)[CH]NC(=O)OC[N+](=O)[O-],COC(=O)[CH-]NC(=O)OC[N+](=O)[O-],45.6
COC(=O)C[N]C(=O)OC[N+](=O)[O-],COC(=O)C[N-]C(=O)OC[N+](=O)[O-],81.1